Reaction enthalpies from bond strengths (calculated, isolated molecules, 298.15 K, bond dissociation enthalpies in kJ/mol, ±2 kJ/mol)

NC(=O)c1cccc(C(F)F)c1 + hydrogen peroxide, OO -> O=C(O)c1cccc(C(F)F)c1 + hydroxylamine, NO: ΔH -103.1 kJ/mol
  broken: C-N in NC(=O)c1cccc(C(F)F)c1 413.1, O-O in hydrogen peroxide, OO 209.5
  formed: C-O in O=C(O)c1cccc(C(F)F)c1 459.8, N-O in hydroxylamine, NO 265.9